# Reaction thermochemistry, computed (gas phase, 298.15 K, machine-learned potential, ±0.7 kcal/mol)

| reaction | ΔH (kcal/mol) | ΔG (kcal/mol) |
| --- | --- | --- |
| 2-cyanomethylpyridine (N#CCc1ccccn1) + nitric acid (O[N+](=O)[O-]) ⇌ N#CCc1cc([N+](=O)[O-])ccn1 + water (O) | -26.7 | -25.4 |
| 2-cyanomethylpyridine (N#CCc1ccccn1) + methane (C) ⇌ hydrogen cyanide (C#N) + 2-ethylpyridine (CCc1ccccn1) | 9.0 | 8.5 |
| 2-cyanomethylpyridine (N#CCc1ccccn1) + chlorine (ClCl) ⇌ N#CCc1cccc(Cl)n1 + hydrogen chloride (Cl) | -30.4 | -29.8 |
| CN(C)C1CCC(c2ccncc2)C1 + chlorine (ClCl) ⇌ CN(C)C1CCC(c2ccnc(Cl)c2)C1 + hydrogen chloride (Cl) | -31.1 | -30.4 |
| CN(C)C1CCC(c2ccncc2)C1 + nitric acid (O[N+](=O)[O-]) ⇌ CN(C)C1CCC(c2ccnc([N+](=O)[O-])c2)C1 + water (O) | -29.5 | -27.9 |
| CN(C)C1CCC(c2ccncc2)C1 + chlorine (ClCl) ⇌ CN(C)C1CCC(c2ccncc2Cl)C1 + hydrogen chloride (Cl) | -28.9 | -28.6 |
| CN(C)C1CCC(c2ccncc2)C1 + nitric acid (O[N+](=O)[O-]) ⇌ CN(C)C1CCC(c2ccncc2[N+](=O)[O-])C1 + water (O) | -26.3 | -24.7 |
| N#Cc1ccc(-c2ncccn2)cc1 + water (O) ⇌ NC(=O)c1ccc(-c2ncccn2)cc1 | -17.2 | -6.3 |
| N#Cc1ccc(-c2ncccn2)cc1 + nitric acid (O[N+](=O)[O-]) ⇌ N#Cc1ccc(-c2ncccn2)cc1[N+](=O)[O-] + water (O) | -23.6 | -22.4 |
| N#Cc1ccc(-c2ncccn2)cc1 + chlorine (ClCl) ⇌ N#Cc1ccc(-c2nccc(Cl)n2)cc1 + hydrogen chloride (Cl) | -30.6 | -30.4 |
| N#Cc1ccc(-c2ncccn2)cc1 + chlorine (ClCl) ⇌ N#Cc1ccc(-c2ncc(Cl)cn2)cc1 + hydrogen chloride (Cl) | -27.2 | -26.6 |
| N#CC(N)CCF + methane (C) ⇌ CCCF + N#CCN | 5.2 | 3.1 |
| N#CC(N)CCF + chlorine (ClCl) ⇌ N#CC(N)CC(F)Cl + hydrogen chloride (Cl) | -30.5 | -29.8 |
| N#CC(N)CCF + methane (C) ⇌ acetonitrile (CC#N) + NCCCF | 2.4 | 1.2 |
| N#CC(N)CCF + water (O) ⇌ NC(=O)C(N)CCF | -21.1 | -9.4 |
| SC1CCCC(C2CC2)C1 + hydrogen ([H][H]) ⇌ CCCC1CCCC(S)C1 | -35.0 | -27.4 |
| SC1CCCC(C2CC2)C1 + chlorine (ClCl) ⇌ SC1(Cl)CCCC(C2CC2)C1 + hydrogen chloride (Cl) | -30.7 | -29.6 |
| SC1CCCC(C2CC2)C1 + hydrogen ([H][H]) ⇌ CC(C)C1CCCC(S)C1 | -35.5 | -27.4 |
| SC1CCCC(C2CC2)C1 + chlorine (ClCl) ⇌ SC1CC(Cl)CC(C2CC2)C1 + hydrogen chloride (Cl) | -31.9 | -31.2 |
| CC(C)(C)c1ccc(Cl)cc1 + nitric acid (O[N+](=O)[O-]) ⇌ CC(C)(C)c1ccc(Cl)c([N+](=O)[O-])c1 + water (O) | -24.1 | -22.7 |
| CC(C)(C)c1ccc(Cl)cc1 + chlorine (ClCl) ⇌ CC(C)(C)c1ccc(Cl)cc1Cl + hydrogen chloride (Cl) | -25.4 | -24.5 |
| CC(C)(C)c1ccc(Cl)cc1 + nitric acid (O[N+](=O)[O-]) ⇌ CC(C)(C)c1ccc(Cl)cc1[N+](=O)[O-] + water (O) | -22.5 | -20.9 |
| CC(C)(C)c1ccc(Cl)cc1 + chlorine (ClCl) ⇌ CC(C)(CCl)c1ccc(Cl)cc1 + hydrogen chloride (Cl) | -28.3 | -27.7 |